**Electron affinities of radicals (calculated, gas phase, 298.15 K, ±2 kJ/mol)**

radical,anion,electron affinity (kJ/mol)
C#CC1[N]C1c1ccc([N+](=O)[O-])cc1,C#CC1[N-]C1c1ccc([N+](=O)[O-])cc1,213.0
CC([CH]S(C)(=O)=O)CS,CC([CH-]S(C)(=O)=O)CS,222.0
CC(C[S])CS(C)(=O)=O,CC(C[S-])CS(C)(=O)=O,257.2
O=C([N]c1ccc2nc[nH]c2c1)c1ccccc1,O=C([N-]c1ccc2nc[nH]c2c1)c1ccccc1,278.0
O=C(Nc1ccc2c(c1)[N]C=N2)c1ccccc1,O=C(Nc1ccc2nc[n-]c2c1)c1ccccc1,302.6
[C]#CC1NC1c1ccc([N+](=O)[O-])cc1,[C-]#CC1NC1c1ccc([N+](=O)[O-])cc1,346.1